# Conformers of CNc1cccc(Cn2ccnc2S(C)(=O)=O)c1 (computed, gas phase, atoms numbered as in the SMILES, hydrogens last, ±0.4 kJ/mol)

conformer: shape | ΔE (kJ/mol)
- 1: C1-N2-C3-C4 -166°; C6-C7-C8-N9 -112°; C7-C8-N9-C10 67°; N12-C13-S14-C15 10° | 0.0
- 2: C1-N2-C3-C4 -165°; C6-C7-C8-N9 112°; C7-C8-N9-C10 -69°; N12-C13-S14-C15 -19° | 0.1
- 3: C1-N2-C3-C4 -17°; C6-C7-C8-N9 -72°; C7-C8-N9-C10 -62°; N12-C13-S14-C15 -3° | 5.7
- 4: C1-N2-C3-C4 164°; C6-C7-C8-N9 -75°; C7-C8-N9-C10 -64°; N12-C13-S14-C15 -4° | 6.0